# Computed bond dissociation enthalpy by substituent (gas phase, 298.15 K, ±0.017 eV)

substituent,molecule,product,bond dissociation enthalpy (eV)
isopropenyl,C=C(C)CCCN,[CH2]C(=C)C + [CH2]CN,3.311
propynyl,CC#CCCCN,[CH2]C#CC + [CH2]CN,3.401
amino,NCCCN,[CH2]N + [CH2]CN,3.584
formyl,NCCCC=O,[CH2]CN + [CH2]C=O,3.628
dimethylphosphino,CP(C)CCCN,[CH2]P(C)C + [CH2]CN,3.646
cyclopropyl,NCCCC1CC1,[CH2]CN + [CH2]C1CC1,3.745
trimethylsilyl,C[Si](C)(C)CCCN,[CH2][Si](C)(C)C + [CH2]CN,3.755
cyclobutyl,NCCCC1CCC1,[CH2]CN + [CH2]C1CCC1,3.831
chloro,NCCCCl,[CH2]CN + [CH2]Cl,3.881
bromo,NCCCBr,[CH2]CN + [CH2]Br,3.934
difluoromethyl,NCCCC(F)F,[CH2]CN + [CH2]C(F)F,4.005
fluoro,NCCCF,[CH2]CN + [CH2]F,4.013